Calculated proton affinities (gas phase, 298.15 K, machine-learned potential, ±0.6 kcal/mol):

CCOc1cccc(OC(=O)c2cccnc2N)c1:

ion formed: atom, proton affinity (kcal/mol)
CCOc1cccc(OC(=O)c2ccc[nH+]c2N)c1: N, 227.0
CCOc1cccc(OC(=O)c2cccnc2[NH3+])c1: N, 215.1
CCOc1cccc(OC(=[OH+])c2cccnc2N)c1: O, 209.0
CC[OH+]c1cccc(OC(=O)c2cccnc2N)c1: O, 191.9

CCOc1cccc(OCC)n1:

CCOc1cccc(OCC)[nH+]1: N, 227.8
CCOc1cccc([OH+]CC)n1: O, 193.1

CCOc1cccc2c(C(=O)Oc3nccnc3N)cccc12:

CCOc1cccc2c(C(=O)Oc3[nH+]ccnc3N)cccc12: N, 226.6
CCOc1cccc2c(C(=O)Oc3ncc[nH+]c3N)cccc12: N, 221.6
CCOc1cccc2c(C(=[OH+])Oc3nccnc3N)cccc12: O, 217.6
CCOc1cccc2c(C(=O)Oc3nccnc3[NH3+])cccc12: N, 214.5
CC[OH+]c1cccc2c(C(=O)Oc3nccnc3N)cccc12: O, 189.1

CCOc1cccc2cccnc12:

CCOc1cccc2ccc[nH+]c12: N, 236.3
CC[OH+]c1cccc2cccnc12: O, 208.7

CCOc1ccccc1C#Cn1ncc(P(C)C)n1:

CCOc1ccccc1C#Cn1ncc([PH+](C)C)n1: P, 226.5
CCOc1ccccc1C#Cn1ncc(P(C)C)[nH+]1: N, 214.4
CCOc1ccccc1C#Cn1nc(P(C)C)c[nH+]1: N, 212.1
CC[OH+]c1ccccc1C#Cn1ncc(P(C)C)n1: O, 199.2

CCOc1ccccc1C(C)=O:

CCOc1ccccc1C(C)=[OH+]: O, 221.3

CCOc1ccccc1C(C)C:

CC[OH+]c1ccccc1C(C)C: O, 195.3

CCOc1ccccc1CC(N)=O:

CCOc1ccccc1CC(N)=[OH+]: O, 224.2